Bonds broken and formed, computed (gas phase, 298.15 K, bond dissociation enthalpies in kJ/mol, from a machine-learned potential, ±2 kJ/mol)

C1CSC2OCNC2C1 + chlorine (ClCl) → ClC1CCC2NCOC2S1 + hydrogen chloride (Cl)
Broken: C-H in C1CSC2OCNC2C1 380, Cl-Cl in chlorine (ClCl) 242
Formed: C-Cl in ClC1CCC2NCOC2S1 316, H-Cl in hydrogen chloride (Cl) 431
ΔH = 622 - 747 = -125 kJ/mol